Bond dissociation enthalpies, computed (gas phase, 298.15 K, ±1.7 kJ/mol)

**ClC1CN1**

bond	radicals formed	bond dissociation enthalpy (kJ/mol)
C-Cl	chlorine atom, [Cl] + [CH]1CN1	375.3
C-H	Cl[C]1CN1 + hydrogen atom, [H]	430.3
C-H	ClC1[CH]N1 + hydrogen atom, [H]	442.3
N-H	ClC1C[N]1 + hydrogen atom, [H]	402.9

**FC(F)(F)C1CN1**

bond	radicals formed	bond dissociation enthalpy (kJ/mol)
C-F	fluorine atom, [F] + F[C](F)C1CN1	526.3
C-C	F[C](F)F + [CH]1CN1	439.6
C-H	FC(F)(F)[C]1CN1 + hydrogen atom, [H]	443.3
C-H	FC(F)(F)C1[CH]N1 + hydrogen atom, [H]	442.9
N-H	FC(F)(F)C1C[N]1 + hydrogen atom, [H]	402.3

**N#CC1CN1**

bond	radicals formed	bond dissociation enthalpy (kJ/mol)
C-C	[C]#N + [CH]1CN1	520.8
C-H	N#C[C]1CN1 + hydrogen atom, [H]	420.9
C-H	N#CC1[CH]N1 + hydrogen atom, [H]	440.9
N-H	N#CC1C[N]1 + hydrogen atom, [H]	403.3